Electron affinities of radicals (calculated, isolated molecules, 298.15 K, ±0.6 kcal/mol)

{"radical": "C=CCOC([N]C)Nc1cccc(NC(F)F)c1", "anion": "C=CCOC([N-]C)Nc1cccc(NC(F)F)c1", "electron_affinity_kcal_per_mol": 46.5}
{"radical": "C=CCOC([N]c1cccc(NC(F)F)c1)NC", "anion": "C=CCOC([N-]c1cccc(NC(F)F)c1)NC", "electron_affinity_kcal_per_mol": 54.5}
{"radical": "C=CCOC(NC)Nc1cccc([N]C(F)F)c1", "anion": "C=CCOC(NC)Nc1cccc([N-]C(F)F)c1", "electron_affinity_kcal_per_mol": 56.5}
{"radical": "[O]C(=O)CC(=O)OCO", "anion": "O=C([O-])CC(=O)OCO", "electron_affinity_kcal_per_mol": 91.7}
{"radical": "O=C(O)[CH]C(=O)OCO", "anion": "O=C(O)[CH-]C(=O)OCO", "electron_affinity_kcal_per_mol": 78.4}
{"radical": "[C]#CC1CNCS1", "anion": "[C-]#CC1CNCS1", "electron_affinity_kcal_per_mol": 73.7}
{"radical": "CC(=O)[N]c1c(O)c(N)cc2c(Br)noc12", "anion": "CC(=O)[N-]c1c(O)c(N)cc2c(Br)noc12", "electron_affinity_kcal_per_mol": 77.5}
{"radical": "CC(=O)Nc1c([O])c(N)cc2c(Br)noc12", "anion": "CC(=O)Nc1c([O-])c(N)cc2c(Br)noc12", "electron_affinity_kcal_per_mol": 69.8}
{"radical": "CC(=O)Nc1c(O)c([NH])cc2c(Br)noc12", "anion": "CC(=O)Nc1c(O)c([NH-])cc2c(Br)noc12", "electron_affinity_kcal_per_mol": 60.0}
{"radical": "[CH2]S(=O)(=O)c1cccc(C(=O)NCC#N)c1", "anion": "[CH2-]S(=O)(=O)c1cccc(C(=O)NCC#N)c1", "electron_affinity_kcal_per_mol": 63.8}
{"radical": "CS(=O)(=O)c1cccc(C(=O)[N]CC#N)c1", "anion": "CS(=O)(=O)c1cccc(C(=O)[N-]CC#N)c1", "electron_affinity_kcal_per_mol": 92.2}
{"radical": "CS(=O)(=O)c1cccc(C(=O)N[CH]C#N)c1", "anion": "CS(=O)(=O)c1cccc(C(=O)N[CH-]C#N)c1", "electron_affinity_kcal_per_mol": 46.3}
{"radical": "[CH2]C(=O)Oc1ccncc1N", "anion": "[CH2-]C(=O)Oc1ccncc1N", "electron_affinity_kcal_per_mol": 57.4}
{"radical": "CC(=O)Oc1ccncc1[NH]", "anion": "CC(=O)Oc1ccncc1[NH-]", "electron_affinity_kcal_per_mol": 51.9}